Calculated positions (Å), a molecule relaxed and distorted. Atoms in the order of the SMILES, hydrogens last

F[C@H](S)Cc1ccncc1

Relaxed:
18
positions
F -2.391 -1.258 -0.334
C -1.810 -1.099 0.917
S -2.287 0.469 1.647
C -0.310 -1.331 0.785
C 0.402 -0.275 -0.010
C 1.223 0.662 0.611
C 1.842 1.642 -0.158
N 1.695 1.748 -1.480
C 0.907 0.845 -2.070
C 0.249 -0.172 -1.391
H -2.247 -1.856 1.567
H -1.476 1.228 0.897
H 0.107 -1.387 1.789
H -0.184 -2.305 0.311
H 1.381 0.634 1.680
H 2.485 2.375 0.311
H 0.795 0.943 -3.141
H -0.380 -0.866 -1.929

390 meV higher:
18
positions
F -2.391 -1.258 -0.334
C -1.810 -1.099 0.917
S -2.287 0.469 1.647
C -0.310 -1.331 0.785
C 0.402 -0.275 -0.010
C 1.223 0.662 0.611
C 1.842 1.642 -0.158
N 1.695 1.748 -1.480
C 0.907 0.845 -2.070
C 0.312 -0.103 -1.337
H -2.247 -1.856 1.567
H -1.476 1.228 0.897
H 0.107 -1.387 1.789
H -0.184 -2.305 0.311
H 1.381 0.634 1.680
H 2.485 2.375 0.311
H 0.795 0.943 -3.141
H -0.380 -0.866 -1.929